Bonds broken and formed (computed, gas phase, 298.15 K, bond dissociation enthalpies in kJ/mol, ±2 kJ/mol):

C#CCC(=S)[Si](C)(C)C + O → C#CCO + C[Si](C)(C)C=S; broken C-C in C#CCC(=S)[Si](C)(C)C 270.9, O-H in O 496.4; formed C-O in C#CCO 337.1, C-H in C[Si](C)(C)C=S 349.5; ΔH 767.3 - 686.6 = 80.7 kJ/mol

C#CCC(C)=S + Br → C#CBr + CC(C)=S; broken C-C in C#CCC(C)=S 443.2, Br-H in Br 364.7; formed C-Br in C#CBr 398.6, C-H in CC(C)=S 352.8; ΔH 807.9 - 751.4 = 56.5 kJ/mol